Calculated bond dissociation enthalpies (isolated molecules, 298.15 K, some bonds left out, machine-learned potential, ±2 kJ/mol)

NCCC(Cl)C[N+](=O)[O-]:

bond: radicals formed | bond dissociation enthalpy (kJ/mol)
N-H: [NH]CCC(Cl)C[N+](=O)[O-] + [H] | 417
C-H: NC[CH]C(Cl)C[N+](=O)[O-] + [H] | 412
C-H: NCCC(Cl)[CH][N+](=O)[O-] + [H] | 411
C-H: NCC[C](Cl)C[N+](=O)[O-] + [H] | 401
C-H: N[CH]CC(Cl)C[N+](=O)[O-] + [H] | 380
C-C: [CH2]CN + O=[N+]([O-])C[CH]Cl | 374
C-C: NCC[CH]Cl + [CH2][N+](=O)[O-] | 365
C-N: [NH2] + [CH2]CC(Cl)C[N+](=O)[O-] | 362
C-C: [CH2]N + [CH2]C(Cl)C[N+](=O)[O-] | 348
C-Cl: NCC[CH]C[N+](=O)[O-] + [Cl] | 347
C-N: [CH2]C(Cl)CCN + O=[N+][O-] | 249

NCCCC(CCO)Cc1ccccc1:

C-H: NCCCC(CCO)Cc1cc[c]cc1 + [H] | 472
C-H: NCCCC(CCO)Cc1[c]cccc1 + [H] | 471
C-H: NCCCC(CCO)Cc1c[c]ccc1 + [H] | 470
O-H: NCCCC(CC[O])Cc1ccccc1 + [H] | 444
C-C: [CH2]C(CCO)CCCN + [c]1ccccc1 | 437
C-H: NC[CH]CC(CCO)Cc1ccccc1 + [H] | 414
N-H: [NH]CCCC(CCO)Cc1ccccc1 + [H] | 411
C-H: NCC[CH]C(CCO)Cc1ccccc1 + [H] | 408
C-H: NCCCC([CH]CO)Cc1ccccc1 + [H] | 408
C-H: NCCCC(C[CH]O)Cc1ccccc1 + [H] | 403
C-O: [CH2]CC(CCCN)Cc1ccccc1 + [OH] | 400
C-H: NCCC[C](CCO)Cc1ccccc1 + [H] | 384
C-H: N[CH]CCC(CCO)Cc1ccccc1 + [H] | 382
C-C: [CH2]CN + [CH2]C(CCO)Cc1ccccc1 | 378
C-C: NCCC[CH]Cc1ccccc1 + [CH2]CO | 375
C-H: NCCCC([CH]c1ccccc1)CCO + [H] | 374
C-C: [CH2]CCN + OCC[CH]Cc1ccccc1 | 368
C-C: [CH2]C(CCCN)Cc1ccccc1 + [CH2]O | 366
C-N: [NH2] + [CH2]CCC(CCO)Cc1ccccc1 | 366
C-C: [CH2]N + [CH2]CC(CCO)Cc1ccccc1 | 346
C-C: NCCC[CH]CCO + [CH2]c1ccccc1 | 304

NCCCC(O)CO:

O-H: NCCCC([O])CO + [H] | 461
O-H: NCCCC(O)C[O] + [H] | 448
N-H: [NH]CCCC(O)CO + [H] | 421
C-H: NCC[CH]C(O)CO + [H] | 411
C-H: NC[CH]CC(O)CO + [H] | 410
C-O: NCCC[CH]CO + [OH] | 407
C-O: [CH2]C(O)CCCN + [OH] | 407
C-H: NCCCC(O)[CH]O + [H] | 398
C-H: N[CH]CCC(O)CO + [H] | 391
C-H: NCCC[C](O)CO + [H] | 390
C-C: [CH2]CN + [CH2]C(O)CO | 390
C-C: [CH2]CCN + O[CH]CO | 374
C-N: [NH2] + [CH2]CCC(O)CO | 372
C-C: [CH2]N + [CH2]CC(O)CO | 356
C-C: NCCC[CH]O + [CH2]O | 351

O=C(O)C(CCC1CC1)CC1CC1:

C-O: O=[C]C(CCC1CC1)CC1CC1 + [OH] | 456
C-H: O=C(O)C(CCC1[CH]C1)CC1CC1 + [H] | 455
O-H: [O]C(=O)C(CCC1CC1)CC1CC1 + [H] | 455
C-H: O=C(O)C(CCC1CC1)CC1[CH]C1 + [H] | 454
C-H: O=C(O)C(CCC1CC1)C[C]1CC1 + [H] | 445
C-H: O=C(O)C(CC[C]1CC1)CC1CC1 + [H] | 445
C-C: [CH2]C(CCC1CC1)C(=O)O + [CH]1CC1 | 415
C-H: O=C(O)C([CH]CC1CC1)CC1CC1 + [H] | 414
C-C: [CH2]CC(CC1CC1)C(=O)O + [CH]1CC1 | 411
C-H: O=C(O)C([CH]C1CC1)CCC1CC1 + [H] | 408
C-H: O=C(O)C(C[CH]C1CC1)CC1CC1 + [H] | 407
C-C: O=[C]O + [CH](CCC1CC1)CC1CC1 | 385
C-H: O=C(O)[C](CCC1CC1)CC1CC1 + [H] | 380
C-C: [CH2]C(CC1CC1)C(=O)O + [CH2]C1CC1 | 365
C-C: O=C(O)[CH]CC1CC1 + [CH2]CC1CC1 | 346
C-C: O=C(O)[CH]CCC1CC1 + [CH2]C1CC1 | 333

O=C(O)CCC(Br)CCO:

O-H: [O]C(=O)CCC(Br)CCO + [H] | 461
C-O: O=[C]CCC(Br)CCO + [OH] | 460
O-H: [O]CCC(Br)CCC(=O)O + [H] | 440
C-H: O=C(O)CC[C](Br)CCO + [H] | 412
C-H: O=C(O)C[CH]C(Br)CCO + [H] | 410
C-H: O=C(O)CCC(Br)[CH]CO + [H] | 403
C-H: O=C(O)[CH]CC(Br)CCO + [H] | 397
C-H: O=C(O)CCC(Br)C[CH]O + [H] | 397
C-C: O=[C]O + [CH2]CC(Br)CCO | 393
C-C: [CH2]CC(=O)O + OCC[CH]Br | 378
C-C: O=C(O)CC[CH]Br + [CH2]CO | 378
C-C: [CH2]C(Br)CCC(=O)O + [CH2]O | 355
C-C: [CH2]C(=O)O + [CH2]C(Br)CCO | 354
C-Br: O=C(O)CC[CH]CCO + [Br] | 299

O=C(O)CCC(CC1CC1)[N+](=O)[O-]:

O-H: [O]C(=O)CCC(CC1CC1)[N+](=O)[O-] + [H] | 464
C-O: O=[C]CCC(CC1CC1)[N+](=O)[O-] + [OH] | 461
C-H: O=C(O)CCC(CC1[CH]C1)[N+](=O)[O-] + [H] | 457
C-H: O=C(O)CCC(C[C]1CC1)[N+](=O)[O-] + [H] | 446
C-H: O=C(O)C[CH]C(CC1CC1)[N+](=O)[O-] + [H] | 424
C-C: [CH2]C(CCC(=O)O)[N+](=O)[O-] + [CH]1CC1 | 422
C-H: O=C(O)CCC([CH]C1CC1)[N+](=O)[O-] + [H] | 412
C-H: O=C(O)CC[C](CC1CC1)[N+](=O)[O-] + [H] | 401
C-H: O=C(O)[CH]CC(CC1CC1)[N+](=O)[O-] + [H] | 399
C-C: O=[C]O + [CH2]CC(CC1CC1)[N+](=O)[O-] | 393
C-C: [CH2]CC(=O)O + O=[N+]([O-])[CH]CC1CC1 | 374
C-C: [CH2]C(=O)O + [CH2]C(CC1CC1)[N+](=O)[O-] | 370
C-C: O=C(O)CC[CH][N+](=O)[O-] + [CH2]C1CC1 | 360
C-N: O=C(O)CC[CH]CC1CC1 + O=[N+][O-] | 271

O=CC(CBr)CC[N+](=O)[O-]:

C-H: O=CC([CH]C[N+](=O)[O-])CBr + [H] | 417
C-H: O=CC([CH]Br)CC[N+](=O)[O-] + [H] | 413
C-H: O=CC(CBr)C[CH][N+](=O)[O-] + [H] | 401
C-C: [CH2]C(C=O)CBr + [CH2][N+](=O)[O-] | 381
C-H: O=[C]C(CBr)CC[N+](=O)[O-] + [H] | 378
C-H: O=C[C](CBr)CC[N+](=O)[O-] + [H] | 367
C-C: O=C[CH]CBr + [CH2]C[N+](=O)[O-] | 338
C-C: O=C[CH]CC[N+](=O)[O-] + [CH2]Br | 335
C-C: [CH]=O + O=[N+]([O-])CC[CH]CBr | 329
C-Br: [CH2]C(C=O)CC[N+](=O)[O-] + [Br] | 293

O=CCCC(C=O)CCO:

O-H: [O]CCC(C=O)CCC=O + [H] | 451
C-H: O=CCCC([CH]CO)C=O + [H] | 420
C-H: O=CC[CH]C(C=O)CCO + [H] | 417
C-H: O=CCCC(C=O)C[CH]O + [H] | 407
C-O: [CH2]CC(C=O)CCC=O + [OH] | 404
C-H: O=[C]CCC(C=O)CCO + [H] | 380
C-H: O=C[CH]CC(C=O)CCO + [H] | 380
C-H: O=[C]C(CCO)CCC=O + [H] | 376
C-C: [CH2]C(C=O)CCC=O + [CH2]O | 374
C-C: [CH]=O + [CH2]CC(C=O)CCO | 363
C-H: O=CCC[C](C=O)CCO + [H] | 362
C-C: [CH2]C=O + [CH2]C(C=O)CCO | 358
C-C: O=CCC[CH]CCO + [CH]=O | 347
C-C: O=C[CH]CCC=O + [CH2]CO | 344
C-C: [CH2]CC=O + O=C[CH]CCO | 341